**Computed effects of one substituent (gas phase, 298.15 K, from a machine-learned potential, ±0.5 kcal/mol)**

**Bond dissociation enthalpy**

| substituent | molecule | product | bond dissociation enthalpy (kcal/mol) |
| --- | --- | --- | --- |
| vinyl | C=Cc1ncccc1OC(C)=O | C=Cc1n[c]ccc1OC(C)=O + [H] | 107.4 |
| isopropenyl | C=C(C)c1ncccc1OC(C)=O | C=C(C)c1n[c]ccc1OC(C)=O + [H] | 107.7 |
| H | 3-acetoxypyridine, CC(=O)Oc1cccnc1 | CC(=O)Oc1cc[c]nc1 + [H] | 107.9 |
| carboxymethyl | CC(=O)Oc1cccnc1CC(=O)O | CC(=O)Oc1cc[c]nc1CC(=O)O + [H] | 108.3 |
| methylthio | CSc1ncccc1OC(C)=O | CSc1n[c]ccc1OC(C)=O + [H] | 108.4 |
| acetamido | CC(=O)Nc1ncccc1OC(C)=O | CC(=O)Nc1n[c]ccc1OC(C)=O + [H] | 108.5 |
| formyl | CC(=O)Oc1cccnc1C=O | CC(=O)Oc1cc[c]nc1C=O + [H] | 108.7 |
| nitrosooxy | CC(=O)Oc1cccnc1ON=O | CC(=O)Oc1cc[c]nc1ON=O + [H] | 108.9 |
| dimethoxyphosphoryloxy | COP(=O)(OC)Oc1ncccc1OC(C)=O | COP(=O)(OC)Oc1n[c]ccc1OC(C)=O + [H] | 109.2 |
| hydroxy | CC(=O)Oc1cccnc1O | CC(=O)Oc1cc[c]nc1O + [H] | 109.4 |
| fluoro | CC(=O)Oc1cccnc1F | CC(=O)Oc1cc[c]nc1F + [H] | 109.6 |
| nitro | CC(=O)Oc1cccnc1[N+](=O)[O-] | CC(=O)Oc1cc[c]nc1[N+](=O)[O-] + [H] | 109.8 |

**Proton affinity**

| substituent | molecule | product | proton affinity (kcal/mol) |
| --- | --- | --- | --- |
| methoxy | COCN(C=O)CC1CCC1 | COCN(C=[OH+])CC1CCC1 | 215.1 |
| H | CN(C=O)CC1CCC1 | CN(C=[OH+])CC1CCC1 | 215.6 |
| methyl | CCN(C=O)CC1CCC1 | CCN(C=[OH+])CC1CCC1 | 217.4 |
| acetoxy | CC(=O)OCN(C=O)CC1CCC1 | CC(=O)OCN(C=[OH+])CC1CCC1 | 217.7 |
| carbamoyl | NC(=O)CN(C=O)CC1CCC1 | NC(=O)CN(C=[OH+])CC1CCC1 | 217.8 |
| methylsulfinyl | CS(=O)CN(C=O)CC1CCC1 | CS(=O)CN(C=[OH+])CC1CCC1 | 220.0 |
| benzyl | O=CN(CCc1ccccc1)CC1CCC1 | [OH+]=CN(CCc1ccccc1)CC1CCC1 | 220.7 |
| oxiranyl | O=CN(CC1CCC1)CC1CO1 | [OH+]=CN(CC1CCC1)CC1CO1 | 221.3 |

| substituent | molecule | product | proton affinity (kcal/mol) |
| --- | --- | --- | --- |
| nitro | CCCOC[N+](=O)[O-] | CCC[OH+]C[N+](=O)[O-] | 181.4 |
| hydroxy | CCCOCO | CCC[OH+]CO | 194.0 |
| ethynyl | C#CCOCCC | C#CC[OH+]CCC | 194.0 |
| methoxy | CCCOCOC | CCC[OH+]COC | 196.4 |
| carboxy | CCCOCC(=O)O | CCC[OH+]CC(=O)O | 197.7 |
| vinyl | C=CCOCCC | C=CC[OH+]CCC | 199.9 |
| isopropenyl | C=C(C)COCCC | C=C(C)C[OH+]CCC | 200.2 |
| methoxycarbonyl | CCCOCC(=O)OC | CCC[OH+]CC(=O)OC | 202.5 |
| hydroxymethyl | CCCOCCO | CCC[OH+]CCO | 202.7 |
| acetyl | CCCOCC(C)=O | CCC[OH+]CC(C)=O | 203.5 |
| benzyl | CCCOCCc1ccccc1 | CCC[OH+]CCc1ccccc1 | 206.6 |
| 2-hydroxyethyl | CCCOCCCO | CCC[OH+]CCCO | 212.5 |